Geometry (calculated, gas phase, Å, at the energy minimum)

C(#C[C@]12CCS[C@@H]1Cc1ccccc12)n1cnc2c1CCS2, C18H16N2S2:

38
C(#C[C@]12CCS[C@@H]1Cc1ccccc12)n1cnc2c1CCS2
C 0.1666 1.1936 0.1547
C 0.4393 0.0247 0.0479
C 0.8088 -1.3956 -0.0526
C 2.0475 -1.5412 -0.9298
C 1.5773 -1.1418 -2.3453
S -0.2301 -1.5134 -2.4972
C -0.2518 -2.1971 -0.8298
C -1.4495 -2.2395 0.1120
C -0.7036 -2.4587 1.4191
C -1.1539 -3.0269 2.5999
C -0.2682 -3.1481 3.6717
C 1.0474 -2.7081 3.5625
C 1.5054 -2.1308 2.3779
C 0.6254 -2.0200 1.3155
N -0.1568 2.5046 0.2012
C -0.1231 3.3385 1.3045
N -0.4991 4.5618 1.0232
C -0.7977 4.5187 -0.3153
C -0.6113 3.2855 -0.8466
C -0.7485 3.1340 -2.3161
C -1.6018 4.3686 -2.6838
S -1.2526 5.7319 -1.4946
H 2.3764 -2.5802 -0.9117
H 2.8718 -0.9054 -0.6112
H 2.1221 -1.6797 -3.1161
H 1.7008 -0.0731 -2.5054
H 0.1390 -3.2163 -0.8831
H -1.9810 -1.2850 0.1169
H -2.1545 -3.0363 -0.1150
H -2.1725 -3.3797 2.6916
H -0.6057 -3.5956 4.5959
H 1.7191 -2.8151 4.4025
H 2.5256 -1.7811 2.2942
H 0.1684 2.9634 2.2700
H -1.2469 2.2165 -2.6268
H 0.2304 3.1723 -2.8029
H -2.6578 4.1234 -2.5892
H -1.4050 4.7312 -3.6886

Rotational constants (GHz): 0.435, 0.137, 0.117

CCc1ccc2c(n1)CC[C@H]2C/C=N/O, C12H16N2O:

31
CCc1ccc2c(n1)CC[C@H]2C/C=N/O
C -0.4949 4.4228 -0.5453
C 0.3300 3.6121 0.4516
C -0.0788 2.1668 0.4545
C -0.8094 1.6210 1.5108
C -1.2056 0.2875 1.4653
C -0.8558 -0.4490 0.3464
C -0.1214 0.1814 -0.6577
N 0.2688 1.4512 -0.6278
C 0.2012 -0.7790 -1.7690
C -0.7394 -1.9662 -1.4894
C -1.0932 -1.8990 0.0167
C -0.2292 -2.8396 0.8760
C 1.2317 -2.5880 0.7108
N 1.9602 -3.4799 0.1667
O 3.2899 -3.0373 0.0727
H -0.3714 4.0174 -1.5477
H -0.1832 5.4663 -0.5514
H -1.5543 4.3842 -0.2911
H 0.2189 4.0240 1.4551
H 1.3851 3.6704 0.1828
H -1.0618 2.2421 2.3590
H -1.7698 -0.1489 2.2800
H 1.2520 -1.0711 -1.7053
H 0.0466 -0.3319 -2.7491
H -1.6526 -1.8472 -2.0720
H -0.2942 -2.9236 -1.7560
H -2.1356 -2.1756 0.1834
H -0.4357 -3.8749 0.6052
H -0.4976 -2.7042 1.9269
H 1.6681 -1.6420 1.0254
H 3.7312 -3.7896 -0.3273

Rotational constants (GHz): 1.117, 0.334, 0.318

CCc1ccc2c(n1)CC[C@H]2C/C=N\O, C12H16N2O:

31
CCc1ccc2c(n1)CC[C@H]2C/C=N\O
C -2.6901 -2.8713 -2.0540
C -2.4459 -1.5106 -2.7015
C -1.3879 -0.7357 -1.9690
C -0.1222 -0.5322 -2.5181
C 0.8452 0.1648 -1.7978
C 0.4925 0.6423 -0.5489
C -0.7989 0.3896 -0.0814
N -1.7287 -0.2810 -0.7504
C -0.9842 0.9700 1.2942
C 0.1862 1.9611 1.3984
C 1.2933 1.3780 0.4926
C 2.2076 0.3920 1.2453
C 3.0045 1.0789 2.3053
N 2.8012 1.0667 3.5655
O 1.6872 0.2774 3.9044
H -3.4819 -3.4125 -2.5700
H -1.7862 -3.4799 -2.0825
H -2.9795 -2.7418 -1.0129
H -2.1505 -1.6369 -3.7436
H -3.3686 -0.9299 -2.6858
H 0.0957 -0.9159 -3.5052
H 1.8318 0.3289 -2.2125
H -1.9598 1.4350 1.4170
H -0.8996 0.1778 2.0423
H -0.1248 2.9245 0.9932
H 0.5242 2.1152 2.4210
H 1.9094 2.1675 0.0574
H 2.8952 -0.0646 0.5307
H 1.6061 -0.4010 1.6853
H 3.8512 1.6925 2.0201
H 1.6774 0.3510 4.8608

Rotational constants (GHz): 1.404, 0.296, 0.281

C=C(C)CC(O)(O)B(O)O, C5H11BO4:

21
C=C(C)CC(O)(O)B(O)O
C 0.9561 1.3104 -1.9042
C 0.5637 0.1010 -1.4870
C 1.2642 -1.1539 -1.9128
C -0.6034 -0.0411 -0.5451
C -0.1793 -0.0208 0.9288
O 0.6422 -1.1660 1.1224
O 0.5477 1.1545 1.2332
B -1.4483 -0.0092 1.9048
O -2.3495 -1.0176 1.8128
O -1.6168 0.9937 2.8018
H 0.4183 2.2056 -1.6192
H 1.8066 1.4271 -2.5623
H 2.1020 -0.9331 -2.5710
H 1.6200 -1.7041 -1.0442
H 0.5688 -1.8062 -2.4438
H -1.1384 -0.9736 -0.7230
H -1.3012 0.7834 -0.6954
H 0.9350 -1.1646 2.0371
H 1.1848 1.2957 0.5208
H -3.0722 -0.9114 2.4355
H -0.9001 1.6300 2.7106

Rotational constants (GHz): 2.340, 0.819, 0.746